Vibrations (computed, gas phase, harmonic):

**CO[C@]12CCNC[C@]1(C(F)(F)F)C[C@@H](N(C)C)C[C@H]2F, C13H22F4N2O**

Frequencies (harmonic, cm-1): 53, 64, 92, 100, 119, 150, 153, 181, 188, 195, 227, 229, 242, 253, 267, 272, 294, 306, 318, 344, 358, 370, 389, 412, 432, 459, 467, 499, 510, 541, 558, 577, 591, 625, 637, 692, 730, 792, 809, 831, 843, 886, 914, 929, 943, 980, 1008, 1024, 1054, 1070, 1073, 1081, 1096, 1117, 1121, 1133, 1150, 1154, 1158, 1178, 1182, 1188, 1188, 1206, 1211, 1218, 1225, 1233, 1250, 1285, 1289, 1312, 1327, 1342, 1359, 1361, 1378, 1382, 1388, 1398, 1401, 1409, 1424, 1446, 1473, 1480, 1488, 1489, 1494, 1499, 1501, 1501, 1507, 1510, 1515, 1517, 1526, 1529, 2945, 2960, 3025, 3044, 3055, 3062, 3070, 3070, 3076, 3078, 3080, 3089, 3092, 3098, 3116, 3119, 3127, 3129, 3134, 3147, 3149, 3552
Zero-point energy: 224.3 kcal/mol
Entropy at 298.15 K (vibrations below 60 cm^-1 counted as 60): 575.5 J/(mol K)
Rotational constants (GHz): 0.495, 0.317, 0.265

**CO[C@]12CCNC[C@]1(C(F)(F)F)C[C@@H](N(C)C)C[C@@H]2F, C13H22F4N2O**

Frequencies (harmonic, cm-1): 62, 68, 90, 103, 123, 128, 146, 195, 198, 219, 228, 243, 253, 263, 282, 302, 318, 330, 343, 348, 372, 384, 392, 404, 424, 467, 479, 496, 507, 541, 562, 587, 614, 651, 680, 716, 742, 777, 804, 827, 833, 895, 904, 914, 943, 978, 1011, 1021, 1024, 1042, 1069, 1072, 1082, 1109, 1118, 1123, 1124, 1145, 1158, 1176, 1185, 1186, 1189, 1198, 1206, 1223, 1234, 1243, 1252, 1257, 1282, 1313, 1330, 1334, 1356, 1364, 1374, 1377, 1387, 1401, 1409, 1414, 1418, 1443, 1474, 1479, 1482, 1490, 1494, 1499, 1502, 1504, 1508, 1516, 1517, 1523, 1528, 1530, 2899, 2932, 2938, 3040, 3057, 3063, 3064, 3083, 3085, 3088, 3095, 3100, 3109, 3115, 3119, 3126, 3132, 3134, 3135, 3153, 3155, 3596
Zero-point energy: 224.5 kcal/mol
Entropy at 298.15 K (vibrations below 60 cm^-1 counted as 60): 568.7 J/(mol K)
Rotational constants (GHz): 0.489, 0.361, 0.269

**CO[C@]12CCNC[C@H]1CC[C@H]2P(C)C, C11H22NOP**

Frequencies (harmonic, cm-1): 45, 79, 111, 126, 132, 176, 184, 199, 212, 216, 218, 230, 259, 281, 316, 339, 346, 391, 466, 491, 535, 568, 611, 630, 687, 692, 728, 804, 811, 824, 829, 874, 896, 900, 912, 941, 954, 967, 978, 987, 1038, 1065, 1076, 1083, 1104, 1124, 1138, 1178, 1180, 1181, 1192, 1219, 1222, 1256, 1262, 1287, 1291, 1312, 1317, 1327, 1332, 1335, 1351, 1361, 1385, 1405, 1429, 1464, 1466, 1468, 1475, 1480, 1482, 1484, 1497, 1499, 1505, 1512, 1517, 1520, 2939, 2973, 2999, 3012, 3017, 3020, 3039, 3042, 3056, 3064, 3066, 3071, 3086, 3093, 3106, 3106, 3106, 3117, 3126, 3126, 3136, 3538
Zero-point energy: 202.4 kcal/mol
Entropy at 298.15 K (vibrations below 60 cm^-1 counted as 60): 507.7 J/(mol K)
Rotational constants (GHz): 1.012, 0.461, 0.416

**CO[C@]12CCNC[C@H]1CC[C@@H]2P(C)C, C11H22NOP**

Frequencies (harmonic, cm-1): 36, 84, 124, 146, 164, 186, 195, 212, 216, 232, 240, 245, 257, 291, 308, 345, 374, 409, 447, 504, 530, 555, 615, 649, 679, 698, 726, 788, 807, 822, 835, 871, 894, 909, 917, 926, 956, 963, 974, 975, 1040, 1044, 1073, 1081, 1098, 1132, 1155, 1164, 1179, 1184, 1195, 1204, 1232, 1234, 1261, 1282, 1301, 1311, 1315, 1320, 1328, 1338, 1352, 1362, 1379, 1401, 1430, 1466, 1468, 1473, 1480, 1482, 1485, 1487, 1498, 1501, 1504, 1511, 1514, 1523, 2954, 2966, 3012, 3019, 3024, 3027, 3052, 3054, 3057, 3063, 3069, 3081, 3082, 3091, 3096, 3106, 3112, 3114, 3119, 3133, 3134, 3538
Zero-point energy: 202.7 kcal/mol
Entropy at 298.15 K (vibrations below 60 cm^-1 counted as 60): 499.1 J/(mol K)
Rotational constants (GHz): 1.069, 0.473, 0.411

**CO[C@]12CCNC[C@@H]1CC[C@H]2P(C)C, C11H22NOP**

Frequencies (harmonic, cm-1): 44, 71, 122, 154, 156, 165, 195, 204, 208, 217, 238, 243, 264, 294, 335, 348, 370, 392, 455, 471, 508, 561, 602, 652, 678, 695, 721, 807, 822, 830, 847, 865, 886, 903, 909, 939, 949, 964, 967, 990, 1024, 1048, 1092, 1104, 1120, 1144, 1151, 1166, 1175, 1179, 1186, 1210, 1223, 1228, 1248, 1260, 1298, 1313, 1315, 1328, 1330, 1342, 1346, 1371, 1381, 1396, 1435, 1466, 1469, 1474, 1476, 1484, 1486, 1490, 1492, 1499, 1506, 1508, 1513, 1522, 2965, 2985, 3003, 3020, 3022, 3024, 3033, 3038, 3044, 3060, 3064, 3076, 3081, 3095, 3100, 3106, 3108, 3117, 3126, 3134, 3142, 3537
Zero-point energy: 202.6 kcal/mol
Entropy at 298.15 K (vibrations below 60 cm^-1 counted as 60): 503.0 J/(mol K)
Rotational constants (GHz): 0.924, 0.471, 0.431

**CO[C@]12CCNCCC[C@H]1C[C@@H](F)CC2, C12H22FNO**

Frequencies (harmonic, cm-1): 53, 86, 99, 117, 165, 171, 192, 227, 265, 275, 283, 326, 353, 365, 378, 406, 420, 444, 460, 486, 521, 585, 597, 680, 726, 732, 781, 814, 830, 864, 883, 889, 929, 944, 957, 980, 995, 1027, 1030, 1054, 1067, 1092, 1112, 1116, 1134, 1138, 1156, 1178, 1182, 1191, 1207, 1213, 1222, 1246, 1274, 1280, 1290, 1305, 1323, 1336, 1350, 1369, 1369, 1382, 1385, 1395, 1398, 1402, 1408, 1414, 1426, 1468, 1472, 1480, 1483, 1484, 1491, 1506, 1509, 1511, 1516, 1519, 1532, 2945, 3008, 3027, 3037, 3044, 3045, 3048, 3052, 3054, 3062, 3064, 3069, 3070, 3076, 3081, 3087, 3095, 3097, 3100, 3102, 3127, 3535
Zero-point energy: 210.9 kcal/mol
Entropy at 298.15 K (vibrations below 60 cm^-1 counted as 60): 488.2 J/(mol K)
Rotational constants (GHz): 0.846, 0.524, 0.380